**Bond strengths (calculated, gas phase, 298.15 K, ±2 kJ/mol)**

**O=C1OCC(c2ccco2)C1c1ccncc1**

bond,radicals formed,bond dissociation enthalpy (kJ/mol)
C-H,O=C1OC[C](c2ccco2)C1c1ccncc1 + hydrogen atom ([H]),353
C-H,O=C1OCC(c2ccco2)[C]1c1ccncc1 + hydrogen atom ([H]),356
C-H,O=C1O[CH]C(c2ccco2)C1c1ccncc1 + hydrogen atom ([H]),412
C-C,O=C1[CH]C(c2ccco2)CO1 + [c]1ccncc1,413
C-H,O=C1OCC(c2ccco2)C1c1c[c]ncc1 + hydrogen atom ([H]),450
C-C,O=C1OC[CH]C1c1ccncc1 + [c]1ccco1,470
C-H,O=C1OCC(c2ccco2)C1c1[c]cncc1 + hydrogen atom ([H]),475
C-H,O=C1OCC(c2cc[c]o2)C1c1ccncc1 + hydrogen atom ([H]),503
C-H,O=C1OCC(c2c[c]co2)C1c1ccncc1 + hydrogen atom ([H]),503
C-H,O=C1OCC(c2[c]cco2)C1c1ccncc1 + hydrogen atom ([H]),504

**O=C1OCC(c2cccs2)C1[N+](=O)[O-]**

bond,radicals formed,bond dissociation enthalpy (kJ/mol)
C-N,O=C1[CH]C(c2cccs2)CO1 + O=[N+][O-],215
C-H,O=C1OC[C](c2cccs2)C1[N+](=O)[O-] + hydrogen atom ([H]),347
C-H,O=C1OCC(c2cccs2)[C]1[N+](=O)[O-] + hydrogen atom ([H]),410
C-H,O=C1O[CH]C(c2cccs2)C1[N+](=O)[O-] + hydrogen atom ([H]),410
C-C,O=C1OC[CH]C1[N+](=O)[O-] + [c]1cccs1,447
C-H,O=C1OCC(c2[c]ccs2)C1[N+](=O)[O-] + hydrogen atom ([H]),484
C-H,O=C1OCC(c2c[c]cs2)C1[N+](=O)[O-] + hydrogen atom ([H]),486
C-H,O=C1OCC(c2cc[c]s2)C1[N+](=O)[O-] + hydrogen atom ([H]),494

**O=C1OCCC1B(O)O**

bond,radicals formed,bond dissociation enthalpy (kJ/mol)
C-H,O=C1OCC[C]1B(O)O + hydrogen atom ([H]),375
C-H,O=C1O[CH]CC1B(O)O + hydrogen atom ([H]),408
C-H,O=C1OC[CH]C1B(O)O + hydrogen atom ([H]),412
C-B,O=C1[CH]CCO1 + O[B]O,432
O-H,[O]B(O)C1CCOC1=O + hydrogen atom ([H]),489
B-O,O=C1OCCC1[B]O + hydroxyl radical ([OH]),648